Conformers (computed, gas phase, atoms numbered as in the SMILES, hydrogens last, ±0.1 kcal/mol)

**N[C@]12CCC[C@H]1C2**

conformer	shape	energy above the lowest (kcal/mol)
1	H8-N1-C2-C3 -66°	0.00
2	H8-N1-C2-C3 67°	1.45
3	H8-N1-C2-C3 51°	3.86
4	H8-N1-C2-C3 -81°	5.41

**N[C@]12CCC[C@H]1C[C@H]([C@H](C(F)F)[C@@H]1CCNC1)CC2**

conformer	shape	energy above the lowest (kcal/mol)
1	H20-N1-C2-C3 61°; C7-C8-C9-C10 -59°; C8-C9-C10-F11 -76°; C8-C9-C13-C14 -49°; N1 on C2 axial; C3 on C2 equatorial; C5 on C6 axial; C9 on C8 equatorial	0.00
2	H20-N1-C2-C3 -179°; C7-C8-C9-C10 -174°; C8-C9-C10-F11 81°; C8-C9-C13-C14 -166°; N1 on C2 axial; C3 on C2 equatorial; C5 on C6 axial; C9 on C8 equatorial	0.28
3	H20-N1-C2-C3 175°; C7-C8-C9-C10 -78°; C8-C9-C10-F11 172°; C8-C9-C13-C14 -44°; N1 on C2 axial; C3 on C2 equatorial; C5 on C6 axial; C9 on C8 equatorial	1.01
4	H20-N1-C2-C3 -65°; C7-C8-C9-C10 -179°; C8-C9-C10-F11 75°; C8-C9-C13-C14 42°; N1 on C2 axial; C3 on C2 equatorial; C5 on C6 axial; C9 on C8 equatorial	1.39
5	H20-N1-C2-C3 -179°; C7-C8-C9-C10 78°; C8-C9-C10-F11 173°; C8-C9-C13-C14 -54°; N1 on C2 axial; C3 on C2 equatorial; C5 on C6 axial; C9 on C8 equatorial	1.70

**N[C@]12CCC[C@H]1C[C@@H]([C@H](C(F)F)[C@H]1CCNC1)CC2**

conformer	shape	energy above the lowest (kcal/mol)
1	H20-N1-C2-C3 -60°; C7-C8-C9-C10 57°; C8-C9-C10-F11 -84°; C8-C9-C13-C14 -171°	0.00
2	H20-N1-C2-C3 -61°; C7-C8-C9-C10 49°; C8-C9-C10-F11 44°; C8-C9-C13-C14 -177°	0.86
3	H20-N1-C2-C3 171°; C7-C8-C9-C10 43°; C8-C9-C10-F11 -80°; C8-C9-C13-C14 -76°	1.66
4	H20-N1-C2-C3 -61°; C7-C8-C9-C10 -165°; C8-C9-C10-F11 -85°; C8-C9-C13-C14 176°	1.74
5	H20-N1-C2-C3 57°; C7-C8-C9-C10 -163°; C8-C9-C10-F11 -70°; C8-C9-C13-C14 175°	2.11